Calculated vibrations (isolated molecules, harmonic)

N[C@@H]1CC[C@@](N)(/C=N\O)C[C@@H]1Nc1ccccc1CCO, C15H24N4O2

Frequencies (harmonic, cm-1): 24, 32, 56, 67, 80, 105, 124, 137, 142, 186, 198, 211, 237, 250, 278, 284, 292, 306, 316, 335, 366, 379, 396, 409, 427, 429, 450, 473, 488, 527, 534, 579, 599, 604, 621, 671, 685, 700, 750, 762, 778, 796, 836, 860, 866, 877, 879, 885, 898, 909, 917, 940, 949, 961, 976, 986, 987, 1034, 1038, 1071, 1072, 1083, 1098, 1109, 1130, 1140, 1158, 1171, 1178, 1190, 1211, 1214, 1238, 1246, 1264, 1283, 1291, 1324, 1331, 1340, 1346, 1350, 1363, 1370, 1377, 1386, 1388, 1395, 1410, 1414, 1420, 1432, 1481, 1485, 1490, 1491, 1498, 1510, 1517, 1558, 1633, 1640, 1649, 1655, 1706, 2979, 2987, 3028, 3028, 3039, 3045, 3047, 3070, 3087, 3097, 3108, 3110, 3163, 3165, 3185, 3206, 3214, 3490, 3492, 3558, 3580, 3582, 3812, 3847
Zero-point energy: 1028 kJ/mol
Entropy at 298.15 K (vibrations below 60 cm^-1 counted as 60): 608.8 J/(mol K)
Rotational constants (GHz): 0.463, 0.195, 0.174

N[C@@H]1CC[C@@](N)(/C=N\O)C[C@H]1Nc1ccccc1CCO, C15H24N4O2

Frequencies (harmonic, cm-1): 24, 25, 41, 63, 91, 93, 107, 128, 146, 155, 203, 213, 231, 262, 272, 279, 284, 295, 308, 319, 338, 360, 375, 387, 420, 435, 440, 460, 465, 501, 509, 562, 576, 597, 605, 618, 659, 724, 750, 763, 796, 814, 822, 841, 859, 875, 881, 891, 893, 905, 923, 953, 954, 987, 991, 1026, 1032, 1042, 1051, 1073, 1075, 1083, 1096, 1102, 1128, 1137, 1158, 1167, 1179, 1196, 1210, 1220, 1244, 1249, 1272, 1284, 1299, 1309, 1318, 1333, 1334, 1340, 1344, 1352, 1357, 1360, 1375, 1391, 1401, 1412, 1436, 1453, 1480, 1486, 1491, 1494, 1499, 1520, 1538, 1552, 1634, 1648, 1657, 1663, 1698, 2925, 3011, 3013, 3019, 3026, 3040, 3051, 3062, 3088, 3096, 3099, 3103, 3150, 3165, 3183, 3200, 3207, 3488, 3496, 3575, 3583, 3594, 3844, 3857
Zero-point energy: 1026 kJ/mol
Entropy at 298.15 K (vibrations below 60 cm^-1 counted as 60): 617.7 J/(mol K)
Rotational constants (GHz): 0.397, 0.179, 0.163

N[C@@H]1CC[C@](N)(/C=N/O)C[C@@H]1Nc1ccccc1CCO, C15H24N4O2

Frequencies (harmonic, cm-1): 20, 37, 53, 62, 65, 91, 117, 143, 163, 189, 194, 209, 235, 237, 247, 259, 264, 298, 331, 350, 354, 381, 401, 405, 431, 450, 453, 467, 499, 516, 556, 577, 588, 607, 658, 700, 709, 737, 764, 774, 794, 825, 836, 853, 871, 878, 890, 920, 937, 941, 959, 966, 969, 975, 980, 993, 1002, 1050, 1057, 1060, 1074, 1096, 1102, 1112, 1117, 1130, 1145, 1165, 1175, 1192, 1207, 1217, 1231, 1257, 1260, 1272, 1281, 1288, 1317, 1333, 1337, 1338, 1361, 1365, 1371, 1387, 1393, 1395, 1399, 1436, 1436, 1468, 1483, 1483, 1491, 1499, 1508, 1511, 1523, 1541, 1633, 1651, 1658, 1666, 1699, 2994, 3020, 3024, 3038, 3041, 3056, 3067, 3071, 3076, 3088, 3093, 3102, 3108, 3167, 3170, 3190, 3206, 3479, 3482, 3506, 3542, 3558, 3590, 3844
Zero-point energy: 1028 kJ/mol
Entropy at 298.15 K (vibrations below 60 cm^-1 counted as 60): 612.6 J/(mol K)
Rotational constants (GHz): 0.531, 0.180, 0.151

N[C@@H]1CC[C@@](N)(S(=O)(=O)Nc2ccncn2)[C@@H]2NCS[C@@]12C=O, C12H18N6O3S2

Frequencies (harmonic, cm-1): 26, 32, 34, 75, 109, 112, 124, 150, 178, 182, 199, 212, 229, 248, 264, 270, 279, 287, 318, 323, 333, 337, 351, 381, 383, 402, 432, 446, 453, 498, 523, 550, 555, 581, 594, 616, 653, 682, 693, 711, 744, 774, 791, 813, 829, 839, 863, 867, 873, 912, 943, 960, 965, 976, 986, 999, 1006, 1023, 1030, 1050, 1063, 1082, 1098, 1116, 1122, 1152, 1178, 1190, 1194, 1199, 1210, 1216, 1237, 1261, 1288, 1298, 1299, 1330, 1334, 1347, 1364, 1380, 1384, 1397, 1400, 1410, 1422, 1437, 1438, 1454, 1494, 1506, 1511, 1523, 1617, 1631, 1649, 1661, 1747, 2948, 2994, 3022, 3031, 3050, 3064, 3101, 3115, 3119, 3185, 3195, 3253, 3508, 3515, 3516, 3533, 3597, 3614
Zero-point energy: 856 kJ/mol
Entropy at 298.15 K (vibrations below 60 cm^-1 counted as 60): 616.5 J/(mol K)
Rotational constants (GHz): 0.453, 0.152, 0.134

N[C@@H]1CC[C@](N)(S(=O)(=O)Nc2ccncn2)[C@@H]2NCS[C@@]12C=O, C12H18N6O3S2

Frequencies (harmonic, cm-1): 39, 48, 54, 87, 101, 124, 139, 146, 185, 196, 197, 216, 246, 260, 266, 269, 292, 299, 308, 318, 338, 342, 355, 367, 385, 405, 423, 445, 472, 496, 525, 547, 554, 590, 596, 625, 660, 687, 711, 721, 739, 762, 794, 808, 848, 855, 868, 884, 901, 923, 949, 957, 976, 984, 984, 1008, 1010, 1023, 1040, 1054, 1061, 1096, 1098, 1132, 1137, 1157, 1174, 1188, 1192, 1198, 1213, 1223, 1223, 1241, 1279, 1298, 1306, 1329, 1333, 1352, 1371, 1374, 1384, 1398, 1408, 1412, 1423, 1444, 1448, 1467, 1487, 1504, 1515, 1523, 1617, 1637, 1645, 1667, 1759, 2879, 2997, 3015, 3021, 3021, 3068, 3089, 3121, 3122, 3185, 3190, 3250, 3440, 3471, 3482, 3504, 3570, 3590
Zero-point energy: 856 kJ/mol
Entropy at 298.15 K (vibrations below 60 cm^-1 counted as 60): 610.4 J/(mol K)
Rotational constants (GHz): 0.468, 0.174, 0.150

N[C@@H]1CC[C@H](/N=N/c2ccc3ccccc3c2)C1, C15H17N3

Frequencies (harmonic, cm-1): 17, 41, 51, 77, 104, 173, 175, 182, 228, 295, 301, 343, 385, 390, 400, 408, 459, 474, 487, 522, 549, 597, 628, 658, 661, 750, 761, 770, 778, 782, 822, 833, 838, 877, 891, 899, 903, 919, 934, 963, 973, 974, 992, 994, 999, 1032, 1038, 1039, 1091, 1116, 1131, 1157, 1159, 1165, 1179, 1201, 1228, 1243, 1256, 1272, 1286, 1305, 1316, 1319, 1339, 1361, 1374, 1383, 1393, 1422, 1428, 1474, 1477, 1489, 1497, 1505, 1544, 1572, 1625, 1643, 1662, 1679, 3038, 3056, 3060, 3068, 3076, 3096, 3117, 3120, 3176, 3177, 3180, 3189, 3194, 3207, 3220, 3485, 3576
Zero-point energy: 776 kJ/mol
Entropy at 298.15 K (vibrations below 60 cm^-1 counted as 60): 513.2 J/(mol K)
Rotational constants (GHz): 1.468, 0.163, 0.152